**Computed reaction enthalpies from bond strengths (isolated molecules, 298.15 K, bond dissociation enthalpies in kcal/mol, machine-learned potential, ±0.5 kcal/mol)**

CN(C)C(N)CCl + water (O) → CN(C)C(O)CCl + ammonia (N)
Broken: C-N in CN(C)C(N)CCl 78.0, O-H in water (O) 118.6
Formed: C-O in CN(C)C(O)CCl 88.8, N-H in ammonia (N) 107.2
ΔH = 196.6 - 196.0 = 0.6 kcal/mol